## Enthalpies of isomers of C12H19F3, computed (isolated molecules, 298.15 K, from a machine-learned potential, ±0.2 kcal/mol)

{"isomer": "CC[C@@H]1C[C@H](C2CC2)CC[C@H]1C(F)(F)F", "delta_h_relative_to_the_lowest_isomer_listed_kcal_per_mol": 0.0}
{"isomer": "CC[C@@H]1C[C@@H](C2CC2)CC[C@@H]1C(F)(F)F", "delta_h_relative_to_the_lowest_isomer_listed_kcal_per_mol": 0.5}
{"isomer": "CC[C@@H]1C[C@@H](C2CC2)CC[C@H]1C(F)(F)F", "delta_h_relative_to_the_lowest_isomer_listed_kcal_per_mol": 1.5}
{"isomer": "CC[C@@H]1C[C@H](C2CC2)CC[C@@H]1C(F)(F)F", "delta_h_relative_to_the_lowest_isomer_listed_kcal_per_mol": 1.7}